**Geometry and vibrations (calculated, isolated molecules, Å, at the energy minimum)**

C[S@@](=O)[C@@H](F)Cc1ccc(Cl)cc1, C9H10ClFOS

Frequencies (harmonic, cm-1): 34, 49, 52, 90, 131, 166, 211, 231, 270, 292, 314, 349, 376, 381, 399, 416, 488, 596, 642, 646, 703, 727, 770, 820, 845, 867, 890, 950, 967, 984, 986, 1010, 1037, 1089, 1102, 1120, 1126, 1201, 1206, 1232, 1276, 1315, 1324, 1338, 1346, 1381, 1442, 1457, 1472, 1473, 1533, 1622, 1649, 3045, 3054, 3067, 3113, 3154, 3161, 3184, 3188, 3213, 3214
Zero-point energy: 453 kJ/mol
Entropy at 298.15 K (vibrations below 60 cm^-1 counted as 60): 480.7 J/(mol K)
Rotational constants (GHz): 1.305, 0.303, 0.283

23
C9H10ClFOS
H -2.910 -2.230 -2.270
C 0.589 0.648 0.750
H -3.240 -2.509 -0.538
H -1.708 -3.098 -1.278
C 2.907 0.822 0.073
C -1.064 -1.260 0.733
S -1.686 -0.749 -0.912
Cl 3.838 2.754 -1.565
F -0.095 -2.223 0.532
C -2.468 -2.319 -1.281
H -0.149 -0.442 2.450
H -1.342 0.602 1.680
H -0.719 2.150 -0.047
H 3.923 0.458 0.096
O -2.764 0.225 -0.607
H -1.901 -1.715 1.267
C 1.901 0.178 0.782
C 2.591 1.947 -0.676
C 0.299 1.783 -0.006
H 2.142 -0.701 1.364
C 1.294 2.437 -0.723
H 1.069 3.313 -1.311
C -0.507 -0.072 1.488

C[S@@](=O)[C@@H](F)Cc1ccccc1, C9H11FOS

Frequencies (harmonic, cm-1): 36, 57, 67, 100, 160, 211, 230, 253, 286, 341, 371, 383, 412, 466, 505, 627, 628, 702, 712, 740, 769, 846, 863, 887, 938, 951, 984, 992, 1007, 1008, 1020, 1052, 1089, 1101, 1109, 1174, 1203, 1208, 1233, 1280, 1324, 1333, 1343, 1369, 1382, 1458, 1471, 1474, 1491, 1535, 1634, 1656, 3043, 3052, 3065, 3110, 3151, 3160, 3176, 3179, 3188, 3198, 3208
Zero-point energy: 478 kJ/mol
Entropy at 298.15 K (vibrations below 60 cm^-1 counted as 60): 453.2 J/(mol K)
Rotational constants (GHz): 1.532, 0.543, 0.473

23
C9H11FOS
F 1.477 1.480 -0.884
H 0.333 1.225 -2.523
H -1.768 -1.374 0.070
C 0.369 0.909 -1.478
C -0.885 3.263 -1.293
H -1.846 -2.159 2.411
C 1.529 -1.192 0.812
H -1.691 3.872 -0.892
C -0.856 -1.452 0.647
H -0.943 3.230 -2.380
H 0.239 -2.317 3.736
C 0.359 -1.099 0.059
H 1.304 -0.939 -1.864
C -0.899 -1.889 1.967
C 0.272 -1.977 2.711
H 2.474 -0.919 0.362
H -0.457 -0.976 -1.922
O -2.255 1.002 -1.399
S -1.115 1.602 -0.658
H 2.401 -1.700 2.703
H 0.077 3.641 -0.954
C 1.487 -1.629 2.130
C 0.397 -0.599 -1.360